Conformers of C=C[C@]1(C=O)CC[C@@H]2CCCN[C@@H]2C1 (calculated, isolated molecules, atoms numbered as in the SMILES, hydrogens last, ±0.1 kcal/mol)

| conformer | shape | energy above the lowest (kcal/mol) |
| --- | --- | --- |
| 1 | C1-C2-C3-C4 109°; C2-C3-C4-O5 109° | 0.00 |
| 2 | C1-C2-C3-C4 -24°; C2-C3-C4-O5 117° | 0.13 |
| 3 | C1-C2-C3-C4 -21°; C2-C3-C4-O5 130° | 1.15 |
| 4 | C1-C2-C3-C4 -107°; C2-C3-C4-O5 -95° | 1.94 |